Calculated electron affinities of radicals (gas phase, 298.15 K, ±0.5 kcal/mol):

radical: anion | electron affinity (kcal/mol)
CSC1CC(C[NH])C(=O)O1: CSC1CC(C[NH-])C(=O)O1 | 32.8
CSC1C[C](C(N)=O)OC1=O: CSC1C[C-](C(N)=O)OC1=O | 39.0
CSC1C[C](C)C(=O)O1: CSC1C[C-](C)C(=O)O1 | 40.1
CSC1C[C](C2CC2)C(=O)O1: CSC1C[C-](C2CC2)C(=O)O1 | 40.4
CS[C]1CC(C)OC1=O: CS[C-]1CC(C)OC1=O | 41.1
CSC1C[C](CN)C(=O)O1: CSC1C[C-](CN)C(=O)O1 | 45.0
CS[C]1CC(CO)OC1=O: CS[C-]1CC(CO)OC1=O | 45.8
CS[C]1CC(C(N)=O)OC1=O: CS[C-]1CC(C(N)=O)OC1=O | 48.4
CSC1C[C](CO)C(=O)O1: CSC1C[C-](CO)C(=O)O1 | 49.9
CSC1CC(C[O])C(=O)O1: CSC1CC(C[O-])C(=O)O1 | 59.6
CSC1CC(C[O])OC1=O: CSC1CC(C[O-])OC1=O | 61.3
CSC1C[C](C=O)C(=O)O1: CSC1C[C-](C=O)C(=O)O1 | 70.8
CSC1CC(C([NH])=O)OC1=O: CSC1CC(C([NH-])=O)OC1=O | 83.1